# Computed interaction energies (gas phase, molecules kept rigid in the shapes that they have in contact, zero with the same shapes far apart, from a machine-learned potential, ±0.1 kcal/mol)

## c1ccccc1 and c1ccoc1, C···C

distance (Å),interaction energy (kcal/mol)
3.07,-1.3
3.27,-2.4
3.47,-2.7
3.67,-2.5
3.87,-2.2
4.17,-1.7
4.47,-1.2
4.97,-0.7
5.47,-0.4
6.47,-0.1
7.47,-0.1
9.47,0.0

## C[S@@](=O)/C=N/N and CO, O···H

distance (Å),interaction energy (kcal/mol)
1.43,-4.4
1.63,-9.7
1.83,-10.8
2.03,-10.2
2.23,-9.0
2.53,-7.0
2.83,-5.2
3.33,-3.2
3.83,-2.0
4.83,-0.9
5.83,-0.4
7.83,-0.2

## CC#N and OC=O, N···H

distance (Å),interaction energy (kcal/mol)
1.56,-3.4
1.76,-7.7
1.96,-8.7
2.16,-8.2
2.36,-7.2
2.66,-5.6
2.96,-4.3
3.46,-2.7
3.96,-1.8
4.96,-0.9
5.96,-0.5
7.96,-0.2

## CO[SiH2]C(F)F and OC=O, Si···O

distance (Å),interaction energy (kcal/mol)
2.73,-4.3
2.93,-10.0
3.13,-11.2
3.33,-10.5
3.53,-9.1
3.83,-6.9
4.13,-5.0
4.63,-2.9
5.13,-1.7
6.13,-0.6
7.13,-0.2
9.13,-0.1

## ClC(Cl)Cl and Nc1ccccc1, Cl···C

distance (Å),interaction energy (kcal/mol)
3.21,-3.4
3.41,-6.0
3.61,-6.7
3.81,-6.3
4.01,-5.6
4.31,-4.3
4.61,-3.3
5.11,-2.0
5.61,-1.2
6.61,-0.5
7.61,-0.3
9.61,-0.1

## C#CC[SiH2]OC and CO, O···H

distance (Å),interaction energy (kcal/mol)
1.50,-1.5
1.70,-5.3
1.90,-6.1
2.10,-5.7
2.30,-4.9
2.60,-3.6
2.90,-2.6
3.40,-1.4
3.90,-0.8
4.90,-0.3
5.90,-0.1
7.90,0.0